**Interaction energies, computed (isolated molecules, molecules kept rigid in the shapes that they have in contact, zero with the same shapes far apart, from a machine-learned potential, ±0.004 eV)**

C=C[SiH2]C and F (hydrogen fluoride), C···H

distance (Å): energy (eV)
1.84: -0.093
2.04: -0.194
2.24: -0.218
2.44: -0.205
2.64: -0.178
2.94: -0.134
3.24: -0.096
3.74: -0.053
4.24: -0.029
5.24: -0.010
6.24: -0.003
8.24: -0.001

COCC[P@@H]F and CF (fluoromethane), P···C

3.36: -0.106
3.56: -0.159
3.76: -0.171
3.96: -0.163
4.16: -0.148
4.46: -0.121
4.76: -0.096
5.26: -0.064
5.76: -0.043
6.76: -0.020
7.76: -0.011
9.76: -0.004